Relaxed molecules, computed positions (bohr). Atoms in the order of the SMILES, hydrogens last

C=CCCC(=O)/C=C(\O)CCO

atom x y z
C1 -2.950 0.591 -8.116
C2 -1.656 -0.469 -6.234
C3 1.143 -0.216 -5.903
C4 1.840 1.126 -3.450
C5 1.260 -0.387 -1.103
O6 0.758 -2.669 -1.255
C7 1.368 0.895 1.308
C8 0.949 -0.380 3.499
O9 0.407 -2.839 3.519
C10 1.001 0.799 6.058
C11 -1.464 0.378 7.506
O12 -1.749 -2.127 8.373
H13 -4.974 0.367 -8.274
H14 -2.013 1.704 -9.554
H15 -2.643 -1.584 -4.827
H16 2.010 -2.087 -5.894
H17 1.929 0.837 -7.490
H18 0.887 2.951 -3.307
H19 3.869 1.527 -3.396
H20 1.789 2.889 1.376
H21 0.399 -3.377 1.716
H22 1.362 2.814 5.854
H23 2.541 -0.034 7.151
H24 -1.468 1.569 9.183
H25 -3.066 0.946 6.323
H26 -1.530 -3.222 6.939

CC(=O)/C=C/[C@@H]1CO1

atom x y z
C1 1.159 -4.750 -0.138
C2 3.079 -2.647 -0.085
O3 5.332 -3.086 0.022
C4 2.196 0.004 -0.175
C5 -0.231 0.703 -0.244
C6 -1.043 3.357 -0.304
C7 -3.450 4.122 0.840
O8 -3.224 3.876 -1.829
H9 0.013 -4.639 -1.847
H10 -0.111 -4.614 1.478
H11 2.148 -6.545 -0.085
H12 3.691 1.404 -0.177
H13 -1.733 -0.689 -0.267
H14 0.442 4.759 -0.453
H15 -3.656 6.038 1.524
H16 -4.617 2.705 1.744

C=C[C@@H](O)C(=O)COC(F)(F)F

atom x y z
C1 2.380 1.997 -4.724
C2 1.923 0.826 -2.548
C3 0.568 2.076 -0.367
O4 0.175 4.656 -0.751
C5 -1.970 0.774 0.005
O6 -3.920 1.944 -0.228
C7 -2.073 -2.046 0.493
O8 0.201 -3.022 1.581
C9 0.224 -3.065 4.119
F10 2.479 -3.801 4.865
F11 -1.497 -4.643 5.066
F12 -0.258 -0.788 5.112
H13 1.803 3.933 -5.008
H14 3.366 1.041 -6.232
H15 2.541 -1.100 -2.237
H16 1.685 1.788 1.350
H17 -1.634 4.893 -0.831
H18 -3.713 -2.471 1.657
H19 -2.280 -2.997 -1.320

CC#C/C(=C/O)C1CC1

atom x y z
C1 -4.142 -5.020 -2.658
C2 -2.422 -2.941 -2.096
C3 -0.996 -1.208 -1.657
C4 0.708 0.789 -1.037
C5 1.017 2.740 -2.634
O6 2.614 4.700 -2.251
C7 2.160 0.640 1.377
C8 1.981 2.784 3.272
C9 0.762 0.281 3.810
H10 -6.101 -4.446 -2.406
H11 -3.779 -6.616 -1.410
H12 -3.905 -5.662 -4.598
H13 -0.007 2.895 -4.390
H14 3.400 4.464 -0.626
H15 3.978 -0.293 1.257
H16 0.740 4.338 2.811
H17 3.654 3.283 4.329
H18 -1.272 0.177 3.686
H19 1.611 -0.909 5.230

O[C@@H](/C=C/S)C(F)F

atom x y z
O1 -0.222 -0.833 -3.193
C2 0.947 -0.980 -0.806
C3 0.409 1.365 0.678
C4 -1.011 3.243 -0.220
S5 -1.776 6.064 1.314
C6 -0.047 -3.291 0.567
F7 1.119 -3.540 2.833
F8 0.524 -5.389 -0.814
H9 0.240 -2.318 -4.129
H10 2.997 -1.234 -0.989
H11 1.242 1.454 2.544
H12 -1.810 3.115 -2.096
H13 -0.531 5.591 3.463
H14 -2.084 -3.243 0.852

C/N=C/[C@@H]1CO1

atom x y z
C1 1.470 1.430 -4.148
N2 1.834 0.129 -1.766
C3 0.114 0.378 -0.121
C4 0.300 -0.895 2.353
C5 -2.004 -1.741 3.634
O6 -0.746 0.500 4.426
H7 1.477 0.047 -5.671
H8 -0.289 2.517 -4.221
H9 3.061 2.697 -4.464
H10 -1.581 1.533 -0.419
H11 2.071 -1.841 2.737
H12 -3.815 -1.441 2.727
H13 -1.896 -3.312 4.938